**Computed conformers (isolated molecules, atoms numbered as in the SMILES, hydrogens last, machine-learned potential, ±0.4 kJ/mol)**

CS[C@@H]1[C@@H](COc2ccccc2)[C@@H]2CCC[C@H]2C[C@H]1P(C)C:

conformer: shape | ΔE (kJ/mol)
1: C1-S2-C3-C4 -105°; C3-C4-C5-O6 62°; C4-C5-O6-C7 -176°; C5-O6-C7-C8 0°; C18-C19-P20-C21 -130°; S2 on C3 equatorial; C5 on C4 equatorial; C14 on C13 equatorial; C16 on C17 equatorial; P20 on C19 equatorial | 0.00
2: C1-S2-C3-C4 -128°; C3-C4-C5-O6 61°; C4-C5-O6-C7 -178°; C5-O6-C7-C8 -1°; C18-C19-P20-C21 50°; S2 on C3 equatorial; C5 on C4 equatorial; C14 on C13 equatorial; C16 on C17 equatorial; P20 on C19 equatorial | 5.49
3: C1-S2-C3-C4 -112°; C3-C4-C5-O6 -172°; C4-C5-O6-C7 75°; C5-O6-C7-C8 -172°; C18-C19-P20-C21 -128°; S2 on C3 equatorial; C5 on C4 equatorial; C14 on C13 equatorial; C16 on C17 equatorial; P20 on C19 equatorial | 7.97
4: C1-S2-C3-C4 -127°; C3-C4-C5-O6 -173°; C4-C5-O6-C7 76°; C5-O6-C7-C8 7°; C18-C19-P20-C21 35°; S2 on C3 equatorial; C5 on C4 equatorial; C14 on C13 equatorial; C16 on C17 equatorial; P20 on C19 equatorial | 10.61
5: C1-S2-C3-C4 -110°; C3-C4-C5-O6 -169°; C4-C5-O6-C7 -179°; C5-O6-C7-C8 178°; C18-C19-P20-C21 -129°; S2 on C3 equatorial; C5 on C4 equatorial; C14 on C13 equatorial; C16 on C17 equatorial; P20 on C19 equatorial | 10.81

CS[C@@H]1[C@@H](COc2ccccc2)[C@H]2CCC[C@@H]2C[C@H]1P(C)C:

1: C1-S2-C3-C4 -156°; C3-C4-C5-O6 -50°; C4-C5-O6-C7 179°; C5-O6-C7-C8 0°; C18-C19-P20-C21 -172°; S2 on C3 axial; C5 on C4 axial; C14 on C13 equatorial; C16 on C17 equatorial; P20 on C19 axial | 0.00
2: C1-S2-C3-C4 -76°; C3-C4-C5-O6 -55°; C4-C5-O6-C7 178°; C5-O6-C7-C8 -1°; C18-C19-P20-C21 -75°; S2 on C3 axial; C5 on C4 axial; C14 on C13 equatorial; C16 on C17 equatorial; P20 on C19 axial | 0.08
3: C1-S2-C3-C4 74°; C3-C4-C5-O6 62°; C4-C5-O6-C7 180°; C5-O6-C7-C8 0°; C18-C19-P20-C21 65° | 16.00
4: C1-S2-C3-C4 -127°; C3-C4-C5-O6 61°; C4-C5-O6-C7 -179°; C5-O6-C7-C8 179°; C18-C19-P20-C21 -142° | 17.63

CS[C@@H]1[C@H](COc2ccccc2)[C@H]2CCC[C@@H]2C[C@H]1P(C)C:

1: C1-S2-C3-C4 -143°; C3-C4-C5-O6 43°; C4-C5-O6-C7 65°; C5-O6-C7-C8 -163°; C18-C19-P20-C21 -178°; S2 on C3 axial; C5 on C4 equatorial; C14 on C13 equatorial; C16 on C17 equatorial; P20 on C19 axial | 0.00
2: C1-S2-C3-C4 -147°; C3-C4-C5-O6 55°; C4-C5-O6-C7 -178°; C5-O6-C7-C8 0°; C18-C19-P20-C21 -71°; S2 on C3 axial; C5 on C4 equatorial; C14 on C13 equatorial; C16 on C17 equatorial; P20 on C19 axial | 0.55
3: C1-S2-C3-C4 -168°; C3-C4-C5-O6 -84°; C4-C5-O6-C7 174°; C5-O6-C7-C8 -173°; C18-C19-P20-C21 -61°; S2 on C3 axial; C5 on C4 equatorial; C14 on C13 equatorial; C16 on C17 equatorial; P20 on C19 axial | 12.81
4: C1-S2-C3-C4 -104°; C3-C4-C5-O6 55°; C4-C5-O6-C7 70°; C5-O6-C7-C8 16°; C18-C19-P20-C21 33°; S2 on C3 axial; C5 on C4 equatorial; C14 on C13 equatorial; C16 on C17 equatorial; P20 on C19 axial | 16.85

CC(=O)Nc1cccc(C#N)n1:

1: C1-C2-N4-C5 -179°; C2-N4-C5-C6 0° | 0.00
2: C1-C2-N4-C5 0°; C2-N4-C5-C6 -180° | 17.05
3: C1-C2-N4-C5 2°; C2-N4-C5-C6 -1° | 23.87